# Computed isomers (isolated molecules, 298.15 K, ±0.2 kcal/mol)

## C6H12NO3P

isomer: relative enthalpy (kcal/mol)
COC(=O)/C(CP(C)C)=N/O: 0.0
COC(=O)/C(CP(C)C)=N\O: 3.9

## C6H5NO

C=C/C=C/C(=O)C#N: 0.0
C=C/C=C\C(=O)C#N: 3.3